**Isomers, computed (isolated molecules, 298.15 K)**

C11H24N2O2S (±0.7 kcal/mol)

isomer                                      relative enthalpy (kcal/mol)
C[C@@H](CO)[C@](S)(CO)N1CC[C@H](N(C)C)C1    19.8
CN(C)[C@@H]1CC[C@](C(C)(C)C)(S(N)(=O)=O)C1  0.0

C12H21NO4S (±0.3 kcal/mol)

isomer                                      relative enthalpy (kcal/mol)
COC(=O)[C@@]12CSC[C@]1(CCO)[C@@H](OC)CCN2   0.0
COC(=O)[C@@]12CSC[C@@]1(CCO)[C@@H](OC)CCN2  7.5
COC(=O)[C@@]12CSC[C@@]1(CCO)[C@H](OC)CCN2   3.0
COC(=O)[C@@]12CSC[C@]1(CCO)[C@H](OC)CCN2    0.0

C11H11NS (±0.6 kcal/mol)

isomer                       relative enthalpy (kcal/mol)
c1csc(-c2ccc(C3CC3)[nH]2)c1  8.3
CS/C=C/c1cccc(CC#N)c1        0.0